Proton affinities (calculated, gas phase, 298.15 K, ±0.02 eV):

**NC(Cl)C(=O)NCC=O**

ion formed	atom	proton affinity (eV)
NC(Cl)C(=[OH+])NCC=O	O	9.116
[NH3+]C(Cl)C(=O)NCC=O	N	9.091

**NC(Cl)C(=O)NCCO**

ion formed	atom	proton affinity (eV)
NC(Cl)C(=[OH+])NCCO	O	9.410
[NH3+]C(Cl)C(=O)NCCO	N	9.233